Calculated bonds broken and formed (isolated molecules, 298.15 K, bond dissociation enthalpies in kJ/mol, machine-learned potential, ±2 kJ/mol):

CC1CCC(Cl)C1 + O -> CO + ClC1CCCC1
Broken: C-C in CC1CCC(Cl)C1 361.6, O-H in O 496.4
Formed: C-O in CO 384.1, C-H in ClC1CCCC1 405.1
ΔH = 858.0 - 789.2 = 68.8 kJ/mol

C#CC=CB(O)O + OO -> O + OC#CC=CB(O)O
Broken: H-C in C#CC=CB(O)O 547.9, O-O in OO 209.5
Formed: H-O in O 496.4, C-O in OC#CC=CB(O)O 492.6
ΔH = 757.4 - 989.0 = -231.6 kJ/mol

C=Cc1ncno1 + S -> Sc1ncno1 + C=C
Broken: C-C in C=Cc1ncno1 526.4, S-H in S 380.5
Formed: C-S in Sc1ncno1 396.2, C-H in C=C 462.1
ΔH = 906.9 - 858.3 = 48.6 kJ/mol

C#CCCC(O)(S)C#N + Cl -> C#CCC(Cl)C(O)(S)C#N + [H][H]
Broken: C-H in C#CCCC(O)(S)C#N 421.4, Cl-H in Cl 431.1
Formed: C-Cl in C#CCC(Cl)C(O)(S)C#N 341.7, H-H in [H][H] 435.4
ΔH = 852.5 - 777.1 = 75.4 kJ/mol

C=CC1CCCC1S + OO -> C=CO + OC1CCCC1S
Broken: C-C in C=CC1CCCC1S 409.8, O-O in OO 209.5
Formed: C-O in C=CO 458.8, C-O in OC1CCCC1S 395.8
ΔH = 619.3 - 854.6 = -235.3 kJ/mol

CC(O)C(F)(F)F + Cl -> CC(O)(Cl)C(F)(F)F + [H][H]
Broken: C-H in CC(O)C(F)(F)F 397.8, Cl-H in Cl 431.1
Formed: C-Cl in CC(O)(Cl)C(F)(F)F 335.1, H-H in [H][H] 435.4
ΔH = 828.9 - 770.5 = 58.4 kJ/mol